Geometry and vibrations (calculated, isolated molecules, Å, at the energy minimum)

O=CCSCCF, C4H7FOS:

Frequencies (harmonic, cm-1): 51, 87, 119, 143, 257, 273, 323, 466, 491, 674, 714, 822, 886, 968, 993, 1051, 1061, 1107, 1194, 1228, 1245, 1272, 1338, 1415, 1428, 1451, 1459, 1512, 1769, 2950, 3054, 3061, 3080, 3111, 3123, 3168
Zero-point energy: 67.7 kcal/mol
Entropy at 298.15 K (vibrations below 60 cm^-1 counted as 60): 378.6 J/(mol K)
Rotational constants (GHz): 2.875, 1.532, 1.250

14
O=CCSCCF
O -2.1174 0.8457 -1.1271
C -1.2350 1.6181 -0.8366
C -0.4191 1.5107 0.4175
S 1.1993 0.8538 -0.0757
C 0.7385 -0.8432 -0.4942
C 0.7178 -1.7784 0.6895
F -0.2737 -1.4018 1.5832
H -0.9293 2.4203 -1.5296
H -0.8905 0.8664 1.1524
H -0.2173 2.4966 0.8341
H -0.2260 -0.8421 -1.0022
H 1.4909 -1.1921 -1.2021
H 0.4964 -2.7959 0.3658
H 1.6654 -1.7581 1.2251

O=CCSCCc1ccccc1, C10H12OS:

Frequencies (harmonic, cm-1): 27, 30, 46, 81, 96, 154, 215, 273, 292, 321, 352, 411, 493, 504, 575, 628, 694, 712, 740, 746, 782, 840, 862, 880, 932, 958, 990, 1006, 1016, 1018, 1049, 1051, 1052, 1098, 1160, 1175, 1194, 1199, 1227, 1238, 1266, 1307, 1337, 1359, 1366, 1412, 1459, 1466, 1489, 1497, 1533, 1633, 1654, 1765, 2954, 3050, 3059, 3072, 3097, 3117, 3144, 3167, 3167, 3185, 3195, 3206
Zero-point energy: 123.0 kcal/mol
Entropy at 298.15 K (vibrations below 60 cm^-1 counted as 60): 461.5 J/(mol K)
Rotational constants (GHz): 1.728, 0.403, 0.342

24
O=CCSCCc1ccccc1
O -3.1729 0.2290 -0.8114
C -3.0150 0.0234 -1.9920
C -2.0201 0.7668 -2.8308
S -0.6194 -0.3449 -3.1241
C -0.0653 -0.6387 -1.4271
C 0.4524 0.6008 -0.7023
C 0.9156 0.2364 0.6817
C 2.2502 -0.0799 0.9300
C 2.6633 -0.4694 2.1998
C 1.7415 -0.5492 3.2375
C 0.4069 -0.2371 2.9991
C -0.0026 0.1518 1.7289
H -3.5570 -0.7874 -2.5073
H -1.7126 1.6893 -2.3452
H -2.4272 0.9783 -3.8190
H -0.8678 -1.1021 -0.8534
H 0.7312 -1.3763 -1.5303
H -0.3463 1.3394 -0.6312
H 1.2665 1.0429 -1.2776
H 2.9715 -0.0152 0.1247
H 3.7025 -0.7075 2.3786
H 2.0609 -0.8496 4.2254
H -0.3140 -0.2943 3.8026
H -1.0423 0.3934 1.5431

O=CCSCCl, C3H5ClOS:

Frequencies (harmonic, cm-1): 58, 96, 131, 234, 304, 328, 492, 687, 701, 764, 842, 898, 995, 1051, 1180, 1199, 1238, 1270, 1415, 1451, 1456, 1769, 2956, 3076, 3097, 3150, 3173
Zero-point energy: 48.6 kcal/mol
Entropy at 298.15 K (vibrations below 60 cm^-1 counted as 60): 361.5 J/(mol K)
Rotational constants (GHz): 3.313, 1.527, 1.211

11
O=CCSCCl
O -0.9779 1.8346 -0.2677
C -0.1517 1.2868 -0.9578
C 1.0073 0.5168 -0.3963
S 0.5680 -1.2382 -0.4978
C -0.6865 -1.2733 0.7723
Cl -0.0328 -1.1201 2.4280
H -0.2496 1.2644 -2.0560
H 1.2061 0.7883 0.6379
H 1.9007 0.6395 -1.0059
H -1.3992 -0.4646 0.6405
H -1.1844 -2.2344 0.7028